**Effects of one substituent, calculated (gas phase, 298.15 K, from a machine-learned potential, ±0.5 kcal/mol)**

Bond dissociation enthalpy

substituent: molecule, product, bond dissociation enthalpy (kcal/mol)
2-furyl: O=[N+]([O-])C[SiH2]c1ccco1, O=[N+]([O-])[CH][SiH2]c1ccco1 + [H], 97.1
carboxymethyl: O=C(O)C[SiH2]C[N+](=O)[O-], O=C(O)C[SiH2][CH][N+](=O)[O-] + [H], 97.2
formyl: O=C[SiH2]C[N+](=O)[O-], O=C[SiH2][CH][N+](=O)[O-] + [H], 96.7
4-methoxyphenyl: COc1ccc([SiH2]C[N+](=O)[O-])cc1, COc1ccc([SiH2][CH][N+](=O)[O-])cc1 + [H], 96.7
cyanomethyl: N#CC[SiH2]C[N+](=O)[O-], N#CC[SiH2][CH][N+](=O)[O-] + [H], 97.4
H: O=[N+]([O-])C[SiH3], O=[N+]([O-])[CH][SiH3] + [H], 96.5

substituent: molecule, product, bond dissociation enthalpy (kcal/mol)
cyano: COC1CC(=O)N(C#N)C1, COC1[CH]C(=O)N(C#N)C1 + [H], 97.0
methyl: COC1CC(=O)N(C)C1, COC1[CH]C(=O)N(C)C1 + [H], 96.9
isopropyl: COC1CC(=O)N(C(C)C)C1, COC1[CH]C(=O)N(C(C)C)C1 + [H], 96.8
aminomethyl: COC1CC(=O)N(CN)C1, COC1[CH]C(=O)N(CN)C1 + [H], 96.5
methoxycarbonyl: COC(=O)N1CC(OC)CC1=O, COC(=O)N1CC(OC)[CH]C1=O + [H], 96.9
acetoxy: COC1CC(=O)N(OC(C)=O)C1, COC1[CH]C(=O)N(OC(C)=O)C1 + [H], 96.4
chloro: COC1CC(=O)N(Cl)C1, COC1[CH]C(=O)N(Cl)C1 + [H], 96.9
fluoro: COC1CC(=O)N(F)C1, COC1[CH]C(=O)N(F)C1 + [H], 96.5
methoxy: COC1CC(=O)N(OC)C1, COC1[CH]C(=O)N(OC)C1 + [H], 96.5
H: COC1CNC(=O)C1, COC1[CH]C(=O)NC1 + [H], 97.5
vinyl: C=CN1CC(OC)CC1=O, C=CN1CC(OC)[CH]C1=O + [H], 96.0
phenyl: COC1CC(=O)N(c2ccccc2)C1, COC1[CH]C(=O)N(c2ccccc2)C1 + [H], 96.2

Imine formation with methylamine with CN

substituent: molecule, product, reaction enthalpy (kcal/mol)
dihydroxyboryl: CC(C)C(C=O)CB(O)O, CN=CC(CB(O)O)C(C)C + O, -6.3
mercapto: CC(C)C(C=O)CS, CN=CC(CS)C(C)C + O, -5.0
H: CC(C)C(C)C=O, CN=CC(C)C(C)C + O, -4.7
4-aminophenyl: CC(C)C(C=O)Cc1ccc(N)cc1, CN=CC(Cc1ccc(N)cc1)C(C)C + O, -4.5
2-furyl: CC(C)C(C=O)Cc1ccco1, CN=CC(Cc1ccco1)C(C)C + O, -4.8
chloro: CC(C)C(C=O)CCl, CN=CC(CCl)C(C)C + O, -6.2